## Bond lengths and angles, computed (gas phase, atoms numbered as in the SMILES, hydrogens last)

### F[C@@H]1O[C@@H]1CCl

{"bond": "F1-C2", "length_angstrom": 1.351}
{"bond": "C2-O3", "length_angstrom": 1.386}
{"bond": "O3-C4", "length_angstrom": 1.452}
{"bond": "C4-C5", "length_angstrom": 1.496}
{"bond": "C5-Cl6", "length_angstrom": 1.783}
{"bond": "C4-C2", "length_angstrom": 1.453}

{"angle": "F1-C2-O3", "value_degrees": 115.1}
{"angle": "F1-C2-C4", "value_degrees": 118.8}
{"angle": "O3-C2-C4", "value_degrees": 61.5}
{"angle": "C2-O3-C4", "value_degrees": 61.5}
{"angle": "O3-C4-C5", "value_degrees": 114.9}
{"angle": "O3-C4-C2", "value_degrees": 57.0}
{"angle": "C5-C4-C2", "value_degrees": 120.4}
{"angle": "C4-C5-Cl6", "value_degrees": 108.7}

### CCCC(=O)S

{"bond": "C1-C2", "length_angstrom": 1.522}
{"bond": "C2-C3", "length_angstrom": 1.522}
{"bond": "C3-C4", "length_angstrom": 1.513}
{"bond": "C4=O5", "length_angstrom": 1.202}
{"bond": "C4-S6", "length_angstrom": 1.789}

{"angle": "C1-C2-C3", "value_degrees": 112.4}
{"angle": "C2-C3-C4", "value_degrees": 112.6}
{"angle": "C3-C4-O5", "value_degrees": 124.4}
{"angle": "C3-C4-S6", "value_degrees": 112.9}
{"angle": "O5-C4-S6", "value_degrees": 122.7}